# Conformers (computed, isolated molecules, atoms numbered as in the SMILES, hydrogens last, ±0.1 kcal/mol)

## CC(C)[C@@]1([P@](C)C[N+](=O)[O-])C[C@@H](CCO)CO1

conformer: shape | relative energy (kcal/mol)
- 1: C1-C2-C4-P5 -63°; C2-C4-P5-C6 -64°; C4-P5-C7-N8 60°; P5-C7-N8-O9 -115°; C11-C12-C13-C14 -66° | 0.00
- 2: C1-C2-C4-P5 -63°; C2-C4-P5-C6 -65°; C4-P5-C7-N8 59°; P5-C7-N8-O9 67°; C11-C12-C13-C14 -65° | 0.41
- 3: C1-C2-C4-P5 170°; C2-C4-P5-C6 -70°; C4-P5-C7-N8 -180°; P5-C7-N8-O9 -88°; C11-C12-C13-C14 179° | 0.44
- 4: C1-C2-C4-P5 73°; C2-C4-P5-C6 -72°; C4-P5-C7-N8 64°; P5-C7-N8-O9 68°; C11-C12-C13-C14 -61° | 1.23
- 5: C1-C2-C4-P5 -65°; C2-C4-P5-C6 -70°; C4-P5-C7-N8 -178°; P5-C7-N8-O9 91°; C11-C12-C13-C14 -67° | 1.42

## CC(C)[C@@]1([P@](C)C[N+](=O)[O-])C[C@H](CCO)CO1

- 1: C1-C2-C4-P5 -52°; C2-C4-P5-C6 -59°; C4-P5-C7-N8 -143°; P5-C7-N8-O9 101°; C11-C12-C13-C14 -35°; hydrogen bond O15-H···O9 2.13 Å | 0.00
- 2: C1-C2-C4-P5 -177°; C2-C4-P5-C6 -59°; C4-P5-C7-N8 -94°; P5-C7-N8-O9 -81°; C11-C12-C13-C14 -178° | 0.43
- 3: C1-C2-C4-P5 175°; C2-C4-P5-C6 172°; C4-P5-C7-N8 48°; P5-C7-N8-O9 79°; C11-C12-C13-C14 174° | 1.14
- 4: C1-C2-C4-P5 -56°; C2-C4-P5-C6 -70°; C4-P5-C7-N8 48°; P5-C7-N8-O9 -107°; C11-C12-C13-C14 177° | 2.00
- 5: C1-C2-C4-P5 67°; C2-C4-P5-C6 -83°; C4-P5-C7-N8 49°; P5-C7-N8-O9 76°; C11-C12-C13-C14 70° | 2.45

## CC(C)C1([P@@](CC(N)=O)CS(=O)(=O)c2cccnn2)NCCN1

- 1: C1-C2-C4-P5 179°; C2-C4-P5-C6 56°; C4-P5-C6-C7 53°; P5-C6-C7-N8 93°; C6-C7-N8-H33 -3°; hydrogen bond N8-H···O12 2.14 Å; hydrogen bond N23-H···O9 2.26 Å | 0.00
- 2: C1-C2-C4-P5 66°; C2-C4-P5-C6 168°; C4-P5-C6-C7 78°; P5-C6-C7-N8 103°; C6-C7-N8-H33 -18°; hydrogen bond N8-H···O12 2.13 Å; hydrogen bond N23-H···O9 2.04 Å | 0.16
- 3: C1-C2-C4-P5 173°; C2-C4-P5-C6 66°; C4-P5-C6-C7 -86°; P5-C6-C7-N8 138°; C6-C7-N8-H33 170°; hydrogen bond N20-H···O13 2.06 Å | 5.39
- 4: C1-C2-C4-P5 -178°; C2-C4-P5-C6 67°; C4-P5-C6-C7 -115°; P5-C6-C7-N8 -86°; C6-C7-N8-H33 170°; hydrogen bond N8-H···O13 2.24 Å | 5.56
- 5: C1-C2-C4-P5 -58°; C2-C4-P5-C6 -169°; C4-P5-C6-C7 -177°; P5-C6-C7-N8 117°; C6-C7-N8-H33 -174°; hydrogen bond N23-H···O13 2.15 Å | 6.43